Conformers of CC(C)(C)[C@@H]1CC[C@H](/N=N/COc2ccc3nn[nH]c3c2)C[C@@H]1O, computed (isolated molecules, atoms numbered as in the SMILES, hydrogens last, from a machine-learned potential, ±0.4 kJ/mol)

conformer: shape, relative energy (kJ/mol)
- 1: C1-C2-C5-C6 42°; C7-C8-N9-N10 89°; N9-N10-C11-O12 123°; N10-C11-O12-C13 -78°; C11-O12-C13-C14 176°; C2 on C5 equatorial; N9 on C8 axial; O24 on C23 axial; hydrogen bond O24-H···N9 2.01 Å, 0.00
- 2: C1-C2-C5-C6 46°; C7-C8-N9-N10 129°; N9-N10-C11-O12 -140°; N10-C11-O12-C13 72°; C11-O12-C13-C14 5°; C2 on C5 equatorial; N9 on C8 axial; O24 on C23 axial; hydrogen bond O24-H···N9 2.07 Å, 7.64
- 3: C1-C2-C5-C6 46°; C7-C8-N9-N10 116°; N9-N10-C11-O12 134°; N10-C11-O12-C13 78°; C11-O12-C13-C14 169°; C2 on C5 equatorial; N9 on C8 axial; O24 on C23 axial; hydrogen bond O24-H···N9 2.07 Å, 7.67
- 4: C1-C2-C5-C6 168°; C7-C8-N9-N10 122°; N9-N10-C11-O12 145°; N10-C11-O12-C13 77°; C11-O12-C13-C14 168°; C2 on C5 equatorial; N9 on C8 axial; O24 on C23 axial; hydrogen bond O24-H···N9 2.07 Å, 7.76
- 5: C1-C2-C5-C6 168°; C7-C8-N9-N10 115°; N9-N10-C11-O12 170°; N10-C11-O12-C13 73°; C11-O12-C13-C14 -1°; C2 on C5 equatorial; N9 on C8 axial; O24 on C23 axial; hydrogen bond O24-H···N9 2.07 Å, 12.19